Conformers (calculated, isolated molecules, atoms numbered as in the SMILES, hydrogens last, from a machine-learned potential, ±0.4 kJ/mol)

CCO[C@@H]1[C@@H]2[C@@H](CN)CO[C@@]2(C(C)=O)C[C@]1(O)B(O)O

{"conformer": "1", "shape": "C1-C2-O3-C4 -179°; C2-O3-C4-C5 -77°; C5-C6-C7-N8 179°; C6-C7-N8-H31 -68°; O10-C11-C12-C13 86°; hydrogen bond O17-H···O20 2.15 Å; hydrogen bond O19-H···O3 1.82 Å", "delta_e_kj_per_mol": 0.00}
{"conformer": "2", "shape": "C1-C2-O3-C4 -82°; C2-O3-C4-C5 -108°; C5-C6-C7-N8 -67°; C6-C7-N8-H31 175°; O10-C11-C12-C13 81°; hydrogen bond O19-H···O17 2.13 Å; hydrogen bond O20-H···O3 1.89 Å", "delta_e_kj_per_mol": 12.50}
{"conformer": "3", "shape": "C1-C2-O3-C4 -177°; C2-O3-C4-C5 -162°; C5-C6-C7-N8 178°; C6-C7-N8-H31 -69°; O10-C11-C12-C13 71°; hydrogen bond O19-H···O17 2.24 Å; hydrogen bond O20-H···O3 2.07 Å", "delta_e_kj_per_mol": 14.70}
{"conformer": "4", "shape": "C1-C2-O3-C4 176°; C2-O3-C4-C5 -77°; C5-C6-C7-N8 175°; C6-C7-N8-H31 -177°; O10-C11-C12-C13 78°; hydrogen bond O17-H···O20 2.25 Å", "delta_e_kj_per_mol": 15.56}
{"conformer": "5", "shape": "C1-C2-O3-C4 81°; C2-O3-C4-C5 -141°; C5-C6-C7-N8 -64°; C6-C7-N8-H31 -62°; O10-C11-C12-C13 79°; hydrogen bond O20-H···O17 2.29 Å", "delta_e_kj_per_mol": 18.00}

CCO[C@@H]1[C@@H]2[C@H](CN)CO[C@]2(C(C)=O)C[C@]1(O)B(O)O

{"conformer": "1", "shape": "C1-C2-O3-C4 -179°; C2-O3-C4-C5 -135°; C5-C6-C7-N8 170°; C6-C7-N8-H31 62°; O10-C11-C12-C13 7°; hydrogen bond O17-H···O14 1.85 Å; hydrogen bond O19-H···O3 2.14 Å; hydrogen bond O20-H···O17 2.07 Å", "delta_e_kj_per_mol": 0.00}
{"conformer": "2", "shape": "C1-C2-O3-C4 179°; C2-O3-C4-C5 -135°; C5-C6-C7-N8 63°; C6-C7-N8-H31 -64°; O10-C11-C12-C13 -41°; hydrogen bond O17-H···O19 2.16 Å; hydrogen bond O20-H···O3 2.06 Å", "delta_e_kj_per_mol": 23.50}
{"conformer": "3", "shape": "C1-C2-O3-C4 -175°; C2-O3-C4-C5 -146°; C5-C6-C7-N8 51°; C6-C7-N8-H31 175°; O10-C11-C12-C13 -51°; hydrogen bond O17-H···O19 2.25 Å", "delta_e_kj_per_mol": 43.92}
{"conformer": "4", "shape": "C1-C2-O3-C4 -174°; C2-O3-C4-C5 -149°; C5-C6-C7-N8 62°; C6-C7-N8-H31 59°; O10-C11-C12-C13 -47°; hydrogen bond O17-H···O19 2.20 Å", "delta_e_kj_per_mol": 45.11}

CCO[C@@H]1[C@H]2[C@@H](CN)CO[C@@]2(C(C)=O)C[C@]1(O)B(O)O

{"conformer": "1", "shape": "C1-C2-O3-C4 176°; C2-O3-C4-C5 -163°; C5-C6-C7-N8 -177°; C6-C7-N8-H31 170°; O10-C11-C12-C13 -2°; hydrogen bond O17-H···O20 2.08 Å; hydrogen bond O19-H···O14 1.76 Å", "delta_e_kj_per_mol": 0.00}
{"conformer": "2", "shape": "C1-C2-O3-C4 179°; C2-O3-C4-C5 -81°; C5-C6-C7-N8 -68°; C6-C7-N8-H31 -66°; O10-C11-C12-C13 34°; hydrogen bond O17-H···O10 1.91 Å; hydrogen bond O19-H···O17 2.10 Å; hydrogen bond O20-H···O3 1.90 Å", "delta_e_kj_per_mol": 5.83}
{"conformer": "3", "shape": "C1-C2-O3-C4 179°; C2-O3-C4-C5 -169°; C5-C6-C7-N8 -64°; C6-C7-N8-H31 -168°; O10-C11-C12-C13 -6°; hydrogen bond N8-H···O3 2.28 Å; hydrogen bond O20-H···O14 1.79 Å", "delta_e_kj_per_mol": 8.47}
{"conformer": "4", "shape": "C1-C2-O3-C4 -179°; C2-O3-C4-C5 -160°; C5-C6-C7-N8 -178°; C6-C7-N8-H31 -60°; O10-C11-C12-C13 1°; hydrogen bond O19-H···O3 1.91 Å", "delta_e_kj_per_mol": 11.86}
{"conformer": "5", "shape": "C1-C2-O3-C4 -177°; C2-O3-C4-C5 -159°; C5-C6-C7-N8 177°; C6-C7-N8-H31 -175°; O10-C11-C12-C13 -1°; hydrogen bond O19-H···O14 1.81 Å; hydrogen bond O20-H···O17 2.20 Å", "delta_e_kj_per_mol": 13.23}

CCO[C@@H]1[C@H]2[C@@H](CN)CO[C@]2(C(C)=O)C[C@]1(O)B(O)O

{"conformer": "1", "shape": "C1-C2-O3-C4 -175°; C2-O3-C4-C5 -172°; C5-C6-C7-N8 -178°; C6-C7-N8-H31 172°; O10-C11-C12-C13 -9°; hydrogen bond O17-H···O14 1.92 Å; hydrogen bond O19-H···O17 2.17 Å; hydrogen bond O20-H···O3 2.03 Å", "delta_e_kj_per_mol": 0.00}
{"conformer": "2", "shape": "C1-C2-O3-C4 -74°; C2-O3-C4-C5 -133°; C5-C6-C7-N8 -180°; C6-C7-N8-H31 57°; O10-C11-C12-C13 -8°; hydrogen bond O17-H···O14 1.98 Å; hydrogen bond O19-H···O17 2.12 Å", "delta_e_kj_per_mol": 0.59}
{"conformer": "3", "shape": "C1-C2-O3-C4 81°; C2-O3-C4-C5 -164°; C5-C6-C7-N8 -177°; C6-C7-N8-H31 -71°; O10-C11-C12-C13 -47°; hydrogen bond O17-H···O20 2.28 Å; hydrogen bond O19-H···O3 1.87 Å", "delta_e_kj_per_mol": 15.62}
{"conformer": "4", "shape": "C1-C2-O3-C4 -179°; C2-O3-C4-C5 -156°; C5-C6-C7-N8 179°; C6-C7-N8-H31 -173°; O10-C11-C12-C13 -44°; hydrogen bond O17-H···O19 2.15 Å", "delta_e_kj_per_mol": 29.81}

C=CCCC(=N)[N+](=O)[O-]

{"conformer": "1", "shape": "C1-C2-C3-C4 -117°; C2-C3-C4-C5 -179°; C3-C4-C5-N6 1°; C4-C5-N7-O8 -1°; hydrogen bond N6-H···O9 2.15 Å", "delta_e_kj_per_mol": 0.00}
{"conformer": "2", "shape": "C1-C2-C3-C4 -1°; C2-C3-C4-C5 180°; C3-C4-C5-N6 -1°; C4-C5-N7-O8 180°; hydrogen bond N6-H···O8 2.14 Å", "delta_e_kj_per_mol": 0.04}
{"conformer": "3", "shape": "C1-C2-C3-C4 120°; C2-C3-C4-C5 -57°; C3-C4-C5-N6 108°; C4-C5-N7-O8 -6°; hydrogen bond N6-H···O9 2.15 Å", "delta_e_kj_per_mol": 0.89}
{"conformer": "4", "shape": "C1-C2-C3-C4 116°; C2-C3-C4-C5 179°; C3-C4-C5-N6 101°; C4-C5-N7-O8 -4°; hydrogen bond N6-H···O9 2.14 Å", "delta_e_kj_per_mol": 1.92}
{"conformer": "5", "shape": "C1-C2-C3-C4 -2°; C2-C3-C4-C5 -179°; C3-C4-C5-N6 101°; C4-C5-N7-O8 177°; hydrogen bond N6-H···O8 2.15 Å", "delta_e_kj_per_mol": 2.95}

CNC1(OC(F)(F)F)CCC1

{"conformer": "1", "shape": "C1-N2-C3-O4 51°; N2-C3-O4-C5 82°; C3-O4-C5-F6 -159°", "delta_e_kj_per_mol": 0.00}
{"conformer": "2", "shape": "C1-N2-C3-O4 60°; N2-C3-O4-C5 -147°; C3-O4-C5-F6 65°", "delta_e_kj_per_mol": 3.41}
{"conformer": "3", "shape": "C1-N2-C3-O4 65°; N2-C3-O4-C5 -112°; C3-O4-C5-F6 170°", "delta_e_kj_per_mol": 12.46}
{"conformer": "4", "shape": "C1-N2-C3-O4 74°; N2-C3-O4-C5 50°; C3-O4-C5-F6 -84°", "delta_e_kj_per_mol": 14.02}
{"conformer": "5", "shape": "C1-N2-C3-O4 177°; N2-C3-O4-C5 56°; C3-O4-C5-F6 157°", "delta_e_kj_per_mol": 19.91}